# Molecules in contact, calculated (gas phase, best geometry found, against the relaxed molecules far apart, from a machine-learned potential, ±0.1 kcal/mol)

pair: interaction energy (kcal/mol)
C[C@@H](N)CCl with dimethylamine, CNC: -6.1
C=C[C@@H](O)S with ethylene oxide, C1CO1: -8.4